# Geometry of O=[N+]([O-])c1cnccc1Cc1ccccc1, C12H10N2O2 (computed, gas phase, Å, at the energy minimum)

Rotational constants (GHz): 0.911, 0.419, 0.351

26
C12H10N2O2
H 3.77 0.10 -0.80
H -1.65 0.13 -1.73
C -1.64 0.90 2.32
C -1.81 -0.28 3.04
H -1.81 -2.43 2.94
O 1.10 -2.42 -0.62
H -1.21 1.77 0.41
C 1.72 2.08 -2.35
H 1.76 3.02 -2.90
N 2.88 1.63 -1.88
O 2.58 -1.51 0.68
C -1.35 0.85 0.96
C 2.84 0.49 -1.20
C 0.44 0.24 -1.45
H -0.88 -1.44 -1.52
C -1.69 -1.51 2.39
C -1.40 -1.55 1.03
C -1.23 -0.38 0.31
C -0.89 -0.41 -1.17
H -0.41 1.89 -2.55
C 0.50 1.44 -2.15
N 1.78 -1.48 -0.24
H -1.73 1.85 2.82
H -2.03 -0.25 4.10
H -1.29 -2.51 0.53
C 1.66 -0.22 -0.98